# Tautomers (calculated, gas phase, 298.15 K, ±1.4 to 4 kJ/mol)

| tautomer A | tautomer B | ΔH (A to B) (kJ/mol) | ΔG (A to B) (kJ/mol) |
| --- | --- | --- | --- |
| O=C(O)CCCC(Cl)OC(F)(F)F | OC(O)=CCCC(Cl)OC(F)(F)F | 98.8 | 100.4 |
| ONC1CC(C=Cc2ccn(COc3cccc(S)c3)n2)CCN1 | ONC1CC(C=Cc2ccn(COC3=CC=CC(=S)C3)n2)CCN1 | 110.6 | 112.3 |
| CN(C)CC=CO | CN(C)CCC=O | -12.2 | -16.3 |
| CCON(c1nn[nH]c1C(C)C)C(C)(C)C | CCON(c1[nH]nnc1C(C)C)C(C)(C)C | -3.8 | -3.3 |
| CCON(c1nn[nH]c1C(C)C)C(C)(C)C | CCON(c1n[nH]nc1C(C)C)C(C)(C)C | -12.4 | -12.1 |
| N#Cc1n[nH]cc1C(O)C1CCCO1 | N#Cc1[nH]ncc1C(O)C1CCCO1 | 6.9 | 6.1 |
| C=CC(CN)CCC(C)=O | C=CC(CN)CC=C(C)O | 47.2 | 45.9 |
| C=CC(CN)CCC(C)=O | C=CC(CN)CCC(=C)O | 50.2 | 57.2 |